# Effects of one substituent (computed, gas phase, 298.15 K, machine-learned potential, ±2 kJ/mol)

## Bond dissociation enthalpy

substituent: molecule; product; bond dissociation enthalpy (kJ/mol)
- 4-methoxyphenyl: COc1ccc(COCOCCCl)cc1; COc1ccc([CH]OCOCCCl)cc1 + [H]; 359
- 2-thienyl: ClCCOCOCc1cccs1; ClCCOCO[CH]c1cccs1 + [H]; 364
- trimethylsilyl: C[Si](C)(C)COCOCCCl; C[Si](C)(C)[CH]OCOCCCl + [H]; 383
- acetamido: CC(=O)NCOCOCCCl; CC(=O)N[CH]OCOCCCl + [H]; 400
- H: COCOCCCl; [CH2]OCOCCCl + [H]; 408
- trifluoromethyl: FC(F)(F)COCOCCCl; FC(F)(F)[CH]OCOCCCl + [H]; 408
- phenoxy: ClCCOCOCOc1ccccc1; ClCCOCO[CH]Oc1ccccc1 + [H]; 414
- bromo: ClCCOCOCBr; ClCCOCO[CH]Br + [H]; 417

- phosphono: CCCCCP(=O)(O)O; [CH2]CC + [CH2]CP(=O)(O)O; 370
- H: CCCCC (pentane); [CH2]C + [CH2]CC; 370
- dimethylamino: CCCCCN(C)C; [CH2]CC + [CH2]CN(C)C; 370
- benzyl: CCCCCCc1ccccc1; [CH2]CC + [CH2]CCc1ccccc1; 372
- acetyl: CCCCCC(C)=O; [CH2]CC + [CH2]CC(C)=O; 372
- methoxycarbonyl: CCCCCC(=O)OC; [CH2]CC + [CH2]CC(=O)OC; 373
- carbamoyl: CCCCCC(N)=O; [CH2]CC + [CH2]CC(N)=O; 374
- acetamido: CCCCCNC(C)=O; [CH2]CC + [CH2]CNC(C)=O; 375
- acetoxy: CCCCCOC(C)=O; [CH2]CC + [CH2]COC(C)=O; 376
- fluoro: CCCCCF; [CH2]CC + [CH2]CF; 377
- nitrooxy: CCCCCO[N+](=O)[O-]; [CH2]CC + [CH2]CO[N+](=O)[O-]; 378
- nitro: CCCCC[N+](=O)[O-]; [CH2]CC + [CH2]C[N+](=O)[O-]; 380

## Deprotonation enthalpy

substituent: molecule; product; deprotonation enthalpy (kJ/mol)
- formyl: NC(=O)CNC(=O)NCC=O; NC(=O)CNC(=O)N[CH-]C=O; 1397
- acetyl: CC(=O)CNC(=O)NCC(N)=O; CC(=O)[CH-]NC(=O)NCC(N)=O; 1412
- nitro: NC(=O)CNC(=O)NC[N+](=O)[O-]; NC(=O)CNC(=O)N[CH-][N+](=O)[O-]; 1419
- methylsulfonyl: CS(=O)(=O)CNC(=O)NCC(N)=O; CS(=O)(=O)[CH-]NC(=O)NCC(N)=O; 1452
- cyano: N#CCNC(=O)NCC(N)=O; N#C[CH-]NC(=O)NCC(N)=O; 1454
- carboxy: NC(=O)CNC(=O)NCC(=O)O; NC(=O)CNC(=O)N[CH-]C(=O)O; 1455
- methoxycarbonyl: COC(=O)CNC(=O)NCC(N)=O; COC(=O)[CH-]NC(=O)NCC(N)=O; 1468